Acidities, calculated (isolated molecules, 298.15 K, ±1.8 kJ/mol):

OCC=NCF:

ion formed,atom,deprotonation enthalpy (kJ/mol)
[O-]CC=NCF,O,1533

OCCC=NCBr:

ion formed,atom,deprotonation enthalpy (kJ/mol)
[O-]CCC=NCBr,O,1528